## Computed electron affinities of radicals (gas phase, 298.15 K, from a machine-learned potential, ±3 kJ/mol)

radical                                anion                                   electron affinity (kJ/mol)
[CH2]S(=O)(=O)CNC(=O)c1cccc(F)c1       [CH2-]S(=O)(=O)CNC(=O)c1cccc(F)c1       258
CS(=O)(=O)[CH]NC(=O)c1cccc(F)c1        CS(=O)(=O)[CH-]NC(=O)c1cccc(F)c1        209
CS(=O)(=O)C[N]C(=O)c1cccc(F)c1         CS(=O)(=O)C[N-]C(=O)c1cccc(F)c1         375
[CH2]S(=O)(=O)CNC(=O)c1cccc(S)c1       [CH2-]S(=O)(=O)CNC(=O)c1cccc(S)c1       256
CS(=O)(=O)[CH]NC(=O)c1cccc(S)c1        CS(=O)(=O)[CH-]NC(=O)c1cccc(S)c1        209
CS(=O)(=O)C[N]C(=O)c1cccc(S)c1         CS(=O)(=O)C[N-]C(=O)c1cccc(S)c1         372
CS(=O)(=O)CNC(=O)c1cccc([S])c1         CS(=O)(=O)CNC(=O)c1cccc([S-])c1         281
[CH2]S(=O)(=O)c1cccc(C(=O)NCBr)c1      [CH2-]S(=O)(=O)c1cccc(C(=O)NCBr)c1      263
CS(=O)(=O)c1cccc(C(=O)[N]CBr)c1        CS(=O)(=O)c1cccc(C(=O)[N-]CBr)c1        375
[CH2]S(=O)(=O)c1cccc(C(=O)NCC(=O)O)c1  [CH2-]S(=O)(=O)c1cccc(C(=O)NCC(=O)O)c1  256
CS(=O)(=O)c1cccc(C(=O)[N]CC(=O)O)c1    CS(=O)(=O)c1cccc(C(=O)[N-]CC(=O)O)c1    406
CS(=O)(=O)c1cccc(C(=O)N[CH]C(=O)O)c1   CS(=O)(=O)c1cccc(C(=O)N[CH-]C(=O)O)c1   212
CS(=O)(=O)c1cccc(C(=O)NCC([O])=O)c1    CS(=O)(=O)c1cccc(C(=O)NCC(=O)[O-])c1    418